# Tautomers (calculated, gas phase, 298.15 K, ±1.7 kJ/mol)

tautomer A	tautomer B	ΔH (A to B) (kJ/mol)	ΔG (A to B) (kJ/mol)	B at equilibrium (%)
N=c1[nH]cccc1-c1ccccc1	Nc1ncccc1-c1ccccc1	-58.6	-58.2	>99
O=NC(CC1CO1)C(F)(F)F	ON=C(CC1CO1)C(F)(F)F	-62.5	-60.2	>99
OCC=C=CC=C(O)O	O=C(O)CC=C=CCO	-74.2	-76.7	>99
CC(O)=NC1COOC1	CC(=O)NC1COOC1	-49.5	-52.4	>99
C=C(O)NC1COOC1	CC(=O)NC1COOC1	-98.4	-104.1	>99
CC(=O)NC=C(S)CF	CC(=O)NCC(=S)CF	21.7	21.2	<1
C=C(O)NCC(=S)CF	CC(=O)NCC(=S)CF	-105.4	-111.5	>99
CC(O)=NCC(=S)CF	CC(=O)NCC(=S)CF	-61.6	-67.6	>99
C=C(O)NCC(S)=CF	CC(=O)NCC(=S)CF	-105.4	-110.5	>99
CC(=O)N=c1[nH]cccc1C(C)(C)C	CC(=O)Nc1ncccc1C(C)(C)C	-2.9	-3.7	81
C=C(O)N=c1[nH]cccc1C(C)(C)C	CC(=O)Nc1ncccc1C(C)(C)C	-115.6	-117.7	>99
CC(O)=Nc1ncccc1C(C)(C)C	CC(=O)Nc1ncccc1C(C)(C)C	1.4	-1.0	60
C=C(O)Nc1ncccc1C(C)(C)C	CC(=O)Nc1ncccc1C(C)(C)C	-71.4	-73.3	>99